Bond dissociation enthalpies (computed, gas phase, 298.15 K, some bonds left out, from a machine-learned potential, ±1.9 kJ/mol):

**NNc1cccc(S)c1**

bond: radicals formed; bond dissociation enthalpy (kJ/mol)
N-N: amino radical ([NH2]) + [NH]c1cccc(S)c1; 228.5
C-N: [NH]N + Sc1c[c]ccc1; 352.8
C-S: NNc1c[c]ccc1 + sulfanyl radical ([SH]); 367.3
N-H: [NH]Nc1cccc(S)c1 + hydrogen atom ([H]); 334.6
N-H: N[N]c1cccc(S)c1 + hydrogen atom ([H]); 318.1
C-H: NNc1[c]ccc(S)c1 + hydrogen atom ([H]); 475.1
C-H: NNc1c[c]cc(S)c1 + hydrogen atom ([H]); 470.5
C-H: NNc1cc[c]c(S)c1 + hydrogen atom ([H]); 476.9
S-H: NNc1cccc([S])c1 + hydrogen atom ([H]); 335.7
C-H: NNc1[c]c(S)ccc1 + hydrogen atom ([H]); 473.2

**Cc1cocc1C(=O)O**

C-C: methyl radical ([CH3]) + O=C(O)c1[c]coc1; 472.4
C-C: Cc1[c]coc1 + O=[C]O; 479.6
C-O: Cc1cocc1[C]=O + hydroxyl radical ([OH]); 456.3
C-H: [CH2]c1cocc1C(=O)O + hydrogen atom ([H]); 381.9
C-H: Cc1[c]occ1C(=O)O + hydrogen atom ([H]); 505.0
C-H: Cc1co[c]c1C(=O)O + hydrogen atom ([H]); 503.8
O-H: Cc1cocc1C([O])=O + hydrogen atom ([H]); 461.9

**2-fluoromethylthiophene (FCc1cccs1)**

C-F: fluorine atom ([F]) + [CH2]c1cccs1; 397.3
C-C: [CH2]F + [c]1cccs1; 447.5
C-H: F[CH]c1cccs1 + hydrogen atom ([H]); 354.7
C-H: FCc1[c]ccs1 + hydrogen atom ([H]); 488.4
C-H: FCc1c[c]cs1 + hydrogen atom ([H]); 483.2
C-H: FCc1cc[c]s1 + hydrogen atom ([H]); 486.5

**CN(C)c1ccsn1**

C-N: methyl radical ([CH3]) + C[N]c1ccsn1; 304.2
C-N: C[N]C + [c]1ccsn1; 409.9
C-H: [CH2]N(C)c1ccsn1 + hydrogen atom ([H]); 381.9
C-H: CN(C)c1[c]csn1 + hydrogen atom ([H]); 481.1
C-H: CN(C)c1c[c]sn1 + hydrogen atom ([H]); 486.9

**OC1CCCC(Br)O1**

C-O: hydroxyl radical ([OH]) + BrC1CCC[CH]O1; 419.1
C-Br: OC1CCC[CH]O1 + bromine atom ([Br]); 295.4
O-H: [O]C1CCCC(Br)O1 + hydrogen atom ([H]); 442.4
C-H: O[C]1CCCC(Br)O1 + hydrogen atom ([H]); 398.4
C-H: OC1[CH]CCC(Br)O1 + hydrogen atom ([H]); 424.9
C-H: OC1C[CH]CC(Br)O1 + hydrogen atom ([H]); 417.4
C-H: OC1CCC[C](Br)O1 + hydrogen atom ([H]); 409.0

**NCNC(=O)CF**

C-N: amino radical ([NH2]) + [CH2]NC(=O)CF; 347.1
C-N: [CH2]N + [NH]C(=O)CF; 404.2
C-N: [NH]CN + O=[C]CF; 420.3
C-C: NCN[C]=O + [CH2]F; 373.0
C-F: [CH2]C(=O)NCN + fluorine atom ([F]); 454.1
N-H: [NH]CNC(=O)CF + hydrogen atom ([H]); 427.5
C-H: N[CH]NC(=O)CF + hydrogen atom ([H]); 382.5
N-H: NC[N]C(=O)CF + hydrogen atom ([H]); 469.2
C-H: NCNC(=O)[CH]F + hydrogen atom ([H]); 399.1

**COC1CSCS1**

C-O: methyl radical ([CH3]) + [O]C1CSCS1; 342.4
C-O: methoxy radical (C[O]) + [CH]1CSCS1; 334.1
C-H: [CH2]OC1CSCS1 + hydrogen atom ([H]); 406.7
C-H: CO[C]1CSCS1 + hydrogen atom ([H]); 386.4
C-H: COC1[CH]SCS1 + hydrogen atom ([H]); 381.8
C-H: COC1CS[CH]S1 + hydrogen atom ([H]); 365.8

**CC(=O)CC(O)CN**

C-C: methyl radical ([CH3]) + NCC(O)C[C]=O; 356.9
C-C: acetyl radical (C[C]=O) + [CH2]C(O)CN; 356.3
C-C: [CH2]C(C)=O + NC[CH]O; 338.8
C-O: CC(=O)C[CH]CN + hydroxyl radical ([OH]); 413.5
C-C: CC(=O)C[CH]O + [CH2]N; 335.2
C-N: [CH2]C(O)CC(C)=O + amino radical ([NH2]); 366.2
C-H: [CH2]C(=O)CC(O)CN + hydrogen atom ([H]); 404.9
C-H: CC(=O)[CH]C(O)CN + hydrogen atom ([H]); 389.7
C-H: CC(=O)C[C](O)CN + hydrogen atom ([H]); 393.3
O-H: CC(=O)CC([O])CN + hydrogen atom ([H]); 450.4
C-H: CC(=O)CC(O)[CH]N + hydrogen atom ([H]); 384.5
N-H: CC(=O)CC(O)C[NH] + hydrogen atom ([H]); 420.5